## Computed conformers (gas phase, atoms numbered as in the SMILES, hydrogens last, machine-learned potential, ±0.1 kcal/mol)

### FC[C@H]1[C@H]2[C@H](Cc3ccccc3)[C@@H]12

conformer	shape	ΔE (kcal/mol)
1	F1-C2-C3-C4 -154°; C4-C5-C6-C7 -36°; C5-C6-C7-C8 -90°	0.00
2	F1-C2-C3-C4 80°; C4-C5-C6-C7 -157°; C5-C6-C7-C8 99°	0.20
3	F1-C2-C3-C4 -156°; C4-C5-C6-C7 -160°; C5-C6-C7-C8 -91°	0.34
4	F1-C2-C3-C4 80°; C4-C5-C6-C7 95°; C5-C6-C7-C8 -50°	0.41

### CN(C)c1ncccc1B(O)O

conformer	shape	ΔE (kcal/mol)
1	C1-N2-C4-N5 97°; C8-C9-B10-O11 167°; C9-B10-O11-H22 2°; C9-B10-O12-H23 178°	0.00
2	C1-N2-C4-N5 -18°; C8-C9-B10-O11 -22°; C9-B10-O11-H22 -6°; C9-B10-O12-H23 6°	3.74
3	C1-N2-C4-N5 -148°; C8-C9-B10-O11 40°; C9-B10-O11-H22 8°; C9-B10-O12-H23 177°	6.12

### C#CN(C)[C@]12CCN[C@H]1C[C@H](C(=O)OC)[C@H](S(C)(=O)=O)C2

conformer	shape	ΔE (kcal/mol)
1	C2-N3-C5-C6 -60°; C10-C11-C12-O13 -49°; C11-C12-O14-C15 173°; C11-C16-S17-C18 53°; N3 on C5 equatorial; C6 on C5 axial; N8 on C9 equatorial; C12 on C11 axial; S17 on C16 equatorial	0.00
2	C2-N3-C5-C6 -65°; C10-C11-C12-O13 -53°; C11-C12-O14-C15 174°; C11-C16-S17-C18 176°; N3 on C5 equatorial; C6 on C5 axial; N8 on C9 equatorial; C12 on C11 axial; S17 on C16 equatorial	2.29
3	C2-N3-C5-C6 167°; C10-C11-C12-O13 -28°; C11-C12-O14-C15 172°; C11-C16-S17-C18 -59°	2.48
4	C2-N3-C5-C6 153°; C10-C11-C12-O13 -51°; C11-C12-O14-C15 174°; C11-C16-S17-C18 174°; N3 on C5 equatorial; C6 on C5 axial; N8 on C9 equatorial; C12 on C11 axial; S17 on C16 equatorial	2.61

### C#CN(C)[C@]12CCN[C@H]1C[C@H](C(=O)OC)[C@@H](S(C)(=O)=O)C2

conformer	shape	ΔE (kcal/mol)
1	C2-N3-C5-C6 -77°; C10-C11-C12-O13 -171°; C11-C12-O14-C15 178°; C11-C16-S17-C18 -72°	0.00
2	C2-N3-C5-C6 65°; C10-C11-C12-O13 -165°; C11-C12-O14-C15 -179°; C11-C16-S17-C18 -70°	0.34
3	C2-N3-C5-C6 -72°; C10-C11-C12-O13 -90°; C11-C12-O14-C15 -179°; C11-C16-S17-C18 -161°	0.36
4	C2-N3-C5-C6 167°; C10-C11-C12-O13 -89°; C11-C12-O14-C15 -178°; C11-C16-S17-C18 -161°	1.39
5	C2-N3-C5-C6 170°; C10-C11-C12-O13 -88°; C11-C12-O14-C15 -180°; C11-C16-S17-C18 -143°	1.91